**Calculated bond strengths (gas phase, 298.15 K, ±2 kJ/mol)**

O=C(NCC(O)OC(F)(F)F)c1nccn1COCO:

bond  radicals formed                                               bond dissociation enthalpy (kJ/mol)
C-N   O=[C]c1nccn1COCO + [NH]CC(O)OC(F)(F)F                         440
C-N   [NH]C(=O)c1nccn1COCO + [CH2]C(O)OC(F)(F)F                     424
C-C   [CH2]NC(=O)c1nccn1COCO + O[CH]OC(F)(F)F                       344
C-O   O=C(NC[CH]OC(F)(F)F)c1nccn1COCO + hydroxyl radical ([OH])     432
C-O   O=C(NC[CH]O)c1nccn1COCO + [O]C(F)(F)F                         417
C-O   [O]C(O)CNC(=O)c1nccn1COCO + F[C](F)F                          438
C-F   O=C(NCC(O)O[C](F)F)c1nccn1COCO + fluorine atom ([F])          533
C-C   O=[C]NCC(O)OC(F)(F)F + OCOCn1[c]ncc1                          481
C-N   O=C(NCC(O)OC(F)(F)F)C1=NC=C[N]1 + [CH2]OCO                    364
C-O   [CH2]n1ccnc1C(=O)NCC(O)OC(F)(F)F + [O]CO                      343
C-O   [O]Cn1ccnc1C(=O)NCC(O)OC(F)(F)F + [CH2]O                      376
C-O   [CH2]OCn1ccnc1C(=O)NCC(O)OC(F)(F)F + hydroxyl radical ([OH])  413
N-H   O=C([N]CC(O)OC(F)(F)F)c1nccn1COCO + hydrogen atom ([H])       471
C-H   O=C(N[CH]C(O)OC(F)(F)F)c1nccn1COCO + hydrogen atom ([H])      400
C-H   O=C(NC[C](O)OC(F)(F)F)c1nccn1COCO + hydrogen atom ([H])       408
O-H   [O]C(CNC(=O)c1nccn1COCO)OC(F)(F)F + hydrogen atom ([H])       441
C-H   O=C(NCC(O)OC(F)(F)F)c1n[c]cn1COCO + hydrogen atom ([H])       493
C-H   O=C(NCC(O)OC(F)(F)F)c1nc[c]n1COCO + hydrogen atom ([H])       505
C-H   O=C(NCC(O)OC(F)(F)F)c1nccn1[CH]OCO + hydrogen atom ([H])      407
C-H   O=C(NCC(O)OC(F)(F)F)c1nccn1CO[CH]O + hydrogen atom ([H])      413
O-H   [O]COCn1ccnc1C(=O)NCC(O)OC(F)(F)F + hydrogen atom ([H])       441

C#Cc1ccc(CC)cc1Br:

bond  radicals formed                                bond dissociation enthalpy (kJ/mol)
C-C   [C]#C + CCc1cc[c]c(Br)c1                       587
C-C   C#Cc1cc[c]cc1Br + ethyl radical ([CH2]C)       431
C-C   C#Cc1ccc([CH2])cc1Br + methyl radical ([CH3])  322
C-Br  C#Cc1[c]cc(CC)cc1 + bromine atom ([Br])        344
C-H   [C]#Cc1ccc(CC)cc1Br + hydrogen atom ([H])      547
C-H   C#Cc1[c]cc(CC)cc1Br + hydrogen atom ([H])      476
C-H   C#Cc1c[c]c(CC)cc1Br + hydrogen atom ([H])      474
C-H   C#Cc1ccc([CH]C)cc1Br + hydrogen atom ([H])     363
C-H   C#Cc1ccc(C[CH2])cc1Br + hydrogen atom ([H])    426
C-H   C#Cc1ccc(CC)[c]c1Br + hydrogen atom ([H])      476

O=C(O)COC(=O)CC(=O)O:

bond  radicals formed                                bond dissociation enthalpy (kJ/mol)
C-O   O=[C]COC(=O)CC(=O)O + hydroxyl radical ([OH])  458
C-C   O=[C]O + [CH2]OC(=O)CC(=O)O                    379
C-O   [CH2]C(=O)O + [O]C(=O)CC(=O)O                  355
C-O   [O]CC(=O)O + O=[C]CC(=O)O                      425
C-C   O=[C]OCC(=O)O + [CH2]C(=O)O                    372
C-C   [CH2]C(=O)OCC(=O)O + O=[C]O                    362
C-O   O=[C]CC(=O)OCC(=O)O + hydroxyl radical ([OH])  458
O-H   [O]C(=O)COC(=O)CC(=O)O + hydrogen atom ([H])   468
C-H   O=C(O)[CH]OC(=O)CC(=O)O + hydrogen atom ([H])  398
C-H   O=C(O)[CH]C(=O)OCC(=O)O + hydrogen atom ([H])  392
O-H   [O]C(=O)CC(=O)OCC(=O)O + hydrogen atom ([H])   464